Calculated proton affinities (gas phase, 298.15 K, machine-learned potential, ±0.5 kcal/mol)

**COC(=O)c1ccccc1C1CC1**

ion formed                atom  proton affinity (kcal/mol)
COC(=[OH+])c1ccccc1C1CC1  O     212.7
C[OH+]C(=O)c1ccccc1C1CC1  O     191.8

**O=P(O)(O)c1ccccn1**

ion formed             atom  proton affinity (kcal/mol)
O=P(O)(O)c1cccc[nH+]1  N     221.8
OP(O)(=[OH+])c1ccccn1  O     211.6